Torsional energies, calculated (gas phase, the rest relaxed at each angle, atoms numbered as in the SMILES, hydrogens last, from a machine-learned potential, ±0.1 kcal/mol)

**CC[C@@H](Br)c1ccc(C#N)cc1**

| C1-C2-C3-Br4 angle (degrees) | relative energy (kcal/mol) |
| --- | --- |
| 0 | 5.9 |
| 60 | 0.1 |
| 120 | 4.0 |
| 180 | 0.0 |
| 240 | 5.9 |
| 300 | 1.1 |

**CO[C@@H]1CC[C@@H](c2ccc(C)cc2)C1=O**

| C1-O2-C3-C4 angle (degrees) | relative energy (kcal/mol) |
| --- | --- |
| 0 | 6.0 |
| 60 | 1.8 |
| 120 | 4.6 |
| 180 | 0.7 |
| 240 | 2.2 |
| 300 | 1.8 |